**Bond strengths (calculated, gas phase, 298.15 K, some bonds left out, ±0.6 kcal/mol)**

NNC12CCC1CNC2:

| bond | radicals formed | bond dissociation enthalpy (kcal/mol) |
| --- | --- | --- |
| N-N | [NH2] + [NH]C12CCC1CNC2 | 63.4 |
| C-N | [NH]N + C1CC2CNC[C]12 | 74.3 |
| N-H | [NH]NC12CCC1CNC2 + [H] | 81.1 |
| N-H | N[N]C12CCC1CNC2 + [H] | 79.9 |
| C-H | NNC12[CH]CC1CNC2 + [H] | 100.0 |
| C-H | NNC12C[CH]C1CNC2 + [H] | 99.7 |
| C-H | NNC12CC[C]1CNC2 + [H] | 103.9 |
| C-H | NNC12CCC1[CH]NC2 + [H] | 91.1 |
| N-H | NNC12CCC1C[N]C2 + [H] | 94.6 |
| C-H | NNC12[CH]NCC1CC2 + [H] | 90.1 |

NNC12CCc3c[nH]nc3C1CSC(S(N)(=O)=O)C2:

| bond | radicals formed | bond dissociation enthalpy (kcal/mol) |
| --- | --- | --- |
| N-N | [NH2] + [NH]C12CCc3c[nH]nc3C1CSC(S(N)(=O)=O)C2 | 68.3 |
| C-N | [NH]N + NS(=O)(=O)C1C[C]2CCc3c[nH]nc3C2CS1 | 66.4 |
| C-S | NNC12C[CH]SCC1c1n[nH]cc1CC2 + N[S](=O)=O | 69.8 |
| N-S | NNC12CCc3c[nH]nc3C1CSC([S](=O)=O)C2 + [NH2] | 76.5 |
| N-H | [NH]NC12CCc3c[nH]nc3C1CSC(S(N)(=O)=O)C2 + [H] | 82.9 |
| N-H | N[N]C12CCc3c[nH]nc3C1CSC(S(N)(=O)=O)C2 + [H] | 82.2 |
| C-H | NNC12[CH]Cc3c[nH]nc3C1CSC(S(N)(=O)=O)C2 + [H] | 100.3 |
| C-H | NNC12C[CH]c3c[nH]nc3C1CSC(S(N)(=O)=O)C2 + [H] | 90.3 |
| C-H | NNC12CCc3[c][nH]nc3C1CSC(S(N)(=O)=O)C2 + [H] | 120.6 |
| N-H | NNC12CCC3=C[N]N=C3C1CSC(S(N)(=O)=O)C2 + [H] | 106.8 |
| C-H | NNC12CCc3c[nH]nc3[C]1CSC(S(N)(=O)=O)C2 + [H] | 89.7 |
| C-H | NNC12CCc3c[nH]nc3C1[CH]SC(S(N)(=O)=O)C2 + [H] | 94.8 |
| C-H | NNC12CCc3c[nH]nc3C1CS[C](S(N)(=O)=O)C2 + [H] | 89.4 |
| N-H | [NH]S(=O)(=O)C1CC2(NN)CCc3c[nH]nc3C2CS1 + [H] | 108.8 |
| C-H | NNC12[CH]C(S(N)(=O)=O)SCC1c1n[nH]cc1CC2 + [H] | 98.5 |

NNC12CNCCCOC1CCS2:

| bond | radicals formed | bond dissociation enthalpy (kcal/mol) |
| --- | --- | --- |
| N-N | [NH2] + [NH]C12CNCCCOC1CCS2 | 64.6 |
| C-N | [NH]N + C1CNC[C]2SCCC2OC1 | 59.5 |
| N-H | [NH]NC12CNCCCOC1CCS2 + [H] | 81.6 |
| N-H | N[N]C12CNCCCOC1CCS2 + [H] | 78.3 |
| C-H | NNC12[CH]NCCCOC1CCS2 + [H] | 89.5 |
| N-H | NNC12C[N]CCCOC1CCS2 + [H] | 94.9 |
| C-H | NNC12CN[CH]CCOC1CCS2 + [H] | 87.8 |
| C-H | NNC12CNC[CH]COC1CCS2 + [H] | 98.5 |
| C-H | NNC12CNCC[CH]OC1CCS2 + [H] | 96.8 |
| C-H | NNC12CNCCCO[C]1CCS2 + [H] | 94.2 |
| C-H | NNC12CNCCCOC1[CH]CS2 + [H] | 99.5 |
| C-H | NNC12CNCCCOC1C[CH]S2 + [H] | 92.7 |

NNC12CSCC(Oc3ccccc3)CC1(C(=O)O)CCS2:

| bond | radicals formed | bond dissociation enthalpy (kcal/mol) |
| --- | --- | --- |
| N-N | [NH2] + [NH]C12CSCC(Oc3ccccc3)CC1(C(=O)O)CCS2 | 61.0 |
| C-N | [NH]N + O=C(O)C12CCS[C]1CSCC(Oc1ccccc1)C2 | 56.4 |
| C-O | NNC12CSC[CH]CC1(C(=O)O)CCS2 + [O]c1ccccc1 | 62.2 |
| C-O | NNC12CSCC([O])CC1(C(=O)O)CCS2 + [c]1ccccc1 | 102.2 |
| C-C | NNC12CSCC(Oc3ccccc3)C[C]1CCS2 + O=[C]O | 81.1 |
| C-O | NNC12CSCC(Oc3ccccc3)CC1([C]=O)CCS2 + [OH] | 105.9 |
| N-H | [NH]NC12CSCC(Oc3ccccc3)CC1(C(=O)O)CCS2 + [H] | 83.6 |
| N-H | N[N]C12CSCC(Oc3ccccc3)CC1(C(=O)O)CCS2 + [H] | 77.5 |
| C-H | NNC12[CH]SCC(Oc3ccccc3)CC1(C(=O)O)CCS2 + [H] | 90.1 |
| C-H | NNC12CS[CH]C(Oc3ccccc3)CC1(C(=O)O)CCS2 + [H] | 93.9 |
| C-H | NNC12CSC[C](Oc3ccccc3)CC1(C(=O)O)CCS2 + [H] | 95.7 |
| C-H | NNC12CSCC(Oc3[c]cccc3)CC1(C(=O)O)CCS2 + [H] | 112.4 |
| C-H | NNC12CSCC(Oc3c[c]ccc3)CC1(C(=O)O)CCS2 + [H] | 112.3 |
| C-H | NNC12CSCC(Oc3cc[c]cc3)CC1(C(=O)O)CCS2 + [H] | 113.7 |
| C-H | NNC12CSCC(Oc3ccccc3)[CH]C1(C(=O)O)CCS2 + [H] | 97.1 |
| O-H | NNC12CSCC(Oc3ccccc3)CC1(C([O])=O)CCS2 + [H] | 97.7 |
| C-H | NNC12CSCC(Oc3ccccc3)CC1(C(=O)O)[CH]CS2 + [H] | 97.6 |
| C-H | NNC12CSCC(Oc3ccccc3)CC1(C(=O)O)C[CH]S2 + [H] | 92.0 |

NNC1C(C=O)C1C=O:

| bond | radicals formed | bond dissociation enthalpy (kcal/mol) |
| --- | --- | --- |
| N-N | [NH2] + [NH]C1C(C=O)C1C=O | 61.9 |
| C-N | [NH]N + O=CC1[CH]C1C=O | 79.5 |
| C-C | NNC1[CH]C1C=O + [CH]=O | 95.6 |
| N-H | [NH]NC1C(C=O)C1C=O + [H] | 83.1 |
| N-H | N[N]C1C(C=O)C1C=O + [H] | 81.9 |
| C-H | NN[C]1C(C=O)C1C=O + [H] | 103.0 |
| C-H | NNC1[C](C=O)C1C=O + [H] | 108.6 |
| C-H | NNC1C([C]=O)C1C=O + [H] | 90.6 |

NNC1CC(Br)NN1:

| bond | radicals formed | bond dissociation enthalpy (kcal/mol) |
| --- | --- | --- |
| N-N | [NH2] + [NH]C1CC(Br)NN1 | 68.2 |
| C-N | [NH]N + BrC1C[CH]NN1 | 67.5 |
| C-Br | NNC1C[CH]NN1 + [Br] | 67.6 |
| N-H | [NH]NC1CC(Br)NN1 + [H] | 82.6 |
| N-H | N[N]C1CC(Br)NN1 + [H] | 81.1 |
| C-H | NN[C]1CC(Br)NN1 + [H] | 95.0 |
| C-H | NNC1[CH]C(Br)NN1 + [H] | 97.2 |
| C-H | NNC1C[C](Br)NN1 + [H] | 97.1 |
| N-H | NNC1CC(Br)[N]N1 + [H] | 76.1 |
| N-H | NNC1CC(Br)N[N]1 + [H] | 77.5 |

NNC1CC(COc2csc(C(=O)O)n2)CNC1O:

| bond | radicals formed | bond dissociation enthalpy (kcal/mol) |
| --- | --- | --- |
| N-N | [NH2] + [NH]C1CC(COc2csc(C(=O)O)n2)CNC1O | 64.9 |
| C-N | [NH]N + O=C(O)c1nc(OCC2C[CH]C(O)NC2)cs1 | 70.1 |
| C-C | NNC1C[CH]CNC1O + [CH2]Oc1csc(C(=O)O)n1 | 88.7 |
| C-O | NNC1CC(C[O])CNC1O + O=C(O)c1n[c]cs1 | 104.9 |
| C-C | NNC1CC(COc2cs[c]n2)CNC1O + O=[C]O | 103.8 |
| C-O | NNC1CC(COc2csc([C]=O)n2)CNC1O + [OH] | 110.6 |
| C-O | NNC1[CH]NCC(COc2csc(C(=O)O)n2)C1 + [OH] | 92.8 |
| N-H | [NH]NC1CC(COc2csc(C(=O)O)n2)CNC1O + [H] | 79.6 |
| N-H | N[N]C1CC(COc2csc(C(=O)O)n2)CNC1O + [H] | 80.4 |
| C-H | NN[C]1CC(COc2csc(C(=O)O)n2)CNC1O + [H] | 96.6 |
| C-H | NNC1[CH]C(COc2csc(C(=O)O)n2)CNC1O + [H] | 99.8 |
| C-H | NNC1C[C](COc2csc(C(=O)O)n2)CNC1O + [H] | 92.9 |
| C-H | NNC1CC([CH]Oc2csc(C(=O)O)n2)CNC1O + [H] | 98.4 |
| C-H | NNC1CC(COc2[c]sc(C(=O)O)n2)CNC1O + [H] | 120.1 |
| O-H | NNC1CC(COc2csc(C([O])=O)n2)CNC1O + [H] | 110.1 |
| C-H | NNC1CC(COc2csc(C(=O)O)n2)[CH]NC1O + [H] | 92.3 |
| N-H | NNC1CC(COc2csc(C(=O)O)n2)C[N]C1O + [H] | 97.6 |
| C-H | NNC1CC(COc2csc(C(=O)O)n2)CN[C]1O + [H] | 93.1 |
| O-H | NNC1CC(COc2csc(C(=O)O)n2)CNC1[O] + [H] | 106.1 |